## Bonds broken and formed, computed (gas phase, 298.15 K, bond dissociation enthalpies in kJ/mol, ±2 kJ/mol)

FC(F)(F)OC1OC1C1CCC1 + chlorine (ClCl) -> hydrogen chloride (Cl) + FC(F)(F)OC1OC1C1CCC1Cl: ΔH -129 kJ/mol
  broken: H-C in FC(F)(F)OC1OC1C1CCC1 423, Cl-Cl in chlorine (ClCl) 242
  formed: H-Cl in hydrogen chloride (Cl) 431, C-Cl in FC(F)(F)OC1OC1C1CCC1Cl 363